# Conformers (calculated, isolated molecules, atoms numbered as in the SMILES, hydrogens last, machine-learned potential, ±0.1 kcal/mol)

## CN(c1ccccc1)[C@@H]1CCCC[C@H]2CCC[C@@]2(NO)C1

conformer  shape                                                                             ΔE (kcal/mol)
1          C1-N2-C3-C4 58°; C1-N2-C9-C10 -168°; C17-C18-N19-O20 -161°; C18-N19-O20-H47 -77°  0.00
2          C1-N2-C3-C4 -173°; C1-N2-C9-C10 77°; C17-C18-N19-O20 55°; C18-N19-O20-H47 121°    0.32
3          C1-N2-C3-C4 113°; C1-N2-C9-C10 -50°; C17-C18-N19-O20 -161°; C18-N19-O20-H47 -83°  0.60
4          C1-N2-C3-C4 5°; C1-N2-C9-C10 68°; C17-C18-N19-O20 -167°; C18-N19-O20-H47 -122°    1.38
5          C1-N2-C3-C4 150°; C1-N2-C9-C10 -153°; C17-C18-N19-O20 71°; C18-N19-O20-H47 -124°  2.29

## N#CC[C@@H](Cl)CB(O)O

conformer  shape                                                                                         ΔE (kcal/mol)
1          C2-C3-C4-Cl5 -71°; C3-C4-C6-B7 65°; C4-C6-B7-O8 12°; C6-B7-O8-H15 178°; C6-B7-O9-H16 4°       0.00
2          C2-C3-C4-Cl5 178°; C3-C4-C6-B7 75°; C4-C6-B7-O8 43°; C6-B7-O8-H15 -176°; C6-B7-O9-H16 -180°   2.52
3          C2-C3-C4-Cl5 -176°; C3-C4-C6-B7 -49°; C4-C6-B7-O8 107°; C6-B7-O8-H15 -1°; C6-B7-O9-H16 3°     2.60
4          C2-C3-C4-Cl5 176°; C3-C4-C6-B7 176°; C4-C6-B7-O8 147°; C6-B7-O8-H15 177°; C6-B7-O9-H16 -180°  2.62
5          C2-C3-C4-Cl5 64°; C3-C4-C6-B7 70°; C4-C6-B7-O8 6°; C6-B7-O8-H15 178°; C6-B7-O9-H16 -178°      3.61